Conformers (calculated, gas phase, atoms numbered as in the SMILES, hydrogens last, machine-learned potential, ±0.004 eV)

OCC[C@@H](CO)C(F)(F)F:

conformer: shape | relative energy (eV)
- 1: H11-O1-C2-C3 -173°; O1-C2-C3-C4 -76°; C2-C3-C4-C5 69°; C3-C4-C5-O6 -78°; C4-C5-O6-H19 71°; hydrogen bond O6-H···O1 1.85 Å | 0.000
- 2: H11-O1-C2-C3 -177°; O1-C2-C3-C4 -76°; C2-C3-C4-C5 58°; C3-C4-C5-O6 46°; C4-C5-O6-H19 -78°; hydrogen bond O6-H···O1 2.01 Å | 0.030
- 3: H11-O1-C2-C3 70°; O1-C2-C3-C4 -74°; C2-C3-C4-C5 68°; C3-C4-C5-O6 -81°; C4-C5-O6-H19 -171°; hydrogen bond O1-H···O6 1.88 Å | 0.031
- 4: H11-O1-C2-C3 -94°; O1-C2-C3-C4 -78°; C2-C3-C4-C5 53°; C3-C4-C5-O6 49°; C4-C5-O6-H19 -79°; hydrogen bond O6-H···O1 2.01 Å | 0.071
- 5: H11-O1-C2-C3 175°; O1-C2-C3-C4 73°; C2-C3-C4-C5 -61°; C3-C4-C5-O6 72°; C4-C5-O6-H19 -68°; hydrogen bond O6-H···O1 1.85 Å | 0.071

19
OCC[C@@H](CO)C(F)(F)F conformer 1, 0.000 eV
O -0.4632 2.3263 -0.2097
C -1.3034 1.2510 -0.6399
C -1.0313 0.0251 0.2072
C 0.2578 -0.7383 -0.1138
C 1.5521 -0.0022 0.2548
O 1.8830 0.9926 -0.6860
C 0.2202 -2.0836 0.5768
F -0.8629 -2.7960 0.2329
F 1.2847 -2.8339 0.2704
F 0.1975 -1.9600 1.9128
H -0.7248 3.1234 -0.6735
H -2.3477 1.5402 -0.5150
H -1.1272 1.0330 -1.6965
H -1.8766 -0.6487 0.0641
H -1.0320 0.3217 1.2577
H 0.3001 -0.9602 -1.1829
H 2.3802 -0.7066 0.2589
H 1.4588 0.4161 1.2613
H 1.2345 1.7002 -0.5797

19
OCC[C@@H](CO)C(F)(F)F conformer 2, 0.030 eV
O -1.5786 1.6283 0.4775
C -0.6346 1.1188 1.4206
C 0.5715 0.5941 0.6700
C 0.3486 -0.7519 -0.0208
C -0.8028 -0.7532 -1.0364
O -0.7889 0.3516 -1.9086
C 1.6422 -1.2254 -0.6482
F 2.0972 -0.4034 -1.5939
F 1.5015 -2.4361 -1.2064
F 2.6153 -1.3402 0.2734
H -2.3226 2.0031 0.9499
H -1.0905 0.3251 2.0200
H -0.3198 1.9184 2.0934
H 0.8744 1.3394 -0.0661
H 1.3910 0.4913 1.3812
H 0.1181 -1.5088 0.7343
H -1.7419 -0.7961 -0.4820
H -0.7396 -1.6486 -1.6513
H -1.1406 1.0936 -1.4066

19
OCC[C@@H](CO)C(F)(F)F conformer 3, 0.031 eV
O 0.0187 1.3639 -2.1265
C -1.0921 0.6677 -1.6028
C -1.0743 0.5190 -0.0871
C -0.0777 -0.5076 0.4595
C 1.3921 -0.1309 0.2930
O 1.7799 -0.4661 -1.0403
C -0.3490 -0.7610 1.9271
F -0.0958 0.3243 2.6740
F 0.4130 -1.7530 2.4104
F -1.6195 -1.1085 2.1517
H 0.7843 0.7876 -2.0187
H -1.1926 -0.3179 -2.0706
H -1.9689 1.2512 -1.8781
H -0.8733 1.4954 0.3577
H -2.0762 0.2194 0.2239
H -0.2279 -1.4705 -0.0348
H 2.0028 -0.6909 1.0005
H 1.5264 0.9368 0.4753
H 2.7300 -0.3592 -1.1141

19
OCC[C@@H](CO)C(F)(F)F conformer 4, 0.071 eV
O 2.3809 -0.0329 0.2572
C 1.4042 0.2167 1.2742
C 0.0568 -0.4161 0.9642
C -0.7694 0.3669 -0.0575
C -0.0264 0.6656 -1.3646
O 0.6057 -0.4598 -1.9268
C -2.0845 -0.3390 -0.3047
F -2.8608 0.3473 -1.1541
F -1.9350 -1.5652 -0.8066
F -2.7842 -0.4662 0.8372
H 2.8877 -0.8040 0.5143
H 1.7725 -0.1484 2.2328
H 1.3110 1.3003 1.3499
H -0.5122 -0.4872 1.8918
H 0.2162 -1.4342 0.6064
H -1.0517 1.3295 0.3786
H 0.7011 1.4565 -1.1667
H -0.7310 1.0446 -2.1018
H 1.4190 -0.5744 -1.4240

OCCC[C@@H](CO)C(F)(F)F:

- 1: H12-O1-C2-C3 176°; O1-C2-C3-C4 -66°; C2-C3-C4-C5 130°; C3-C4-C5-C6 -57°; C4-C5-C6-O7 -54°; hydrogen bond O7-H···O1 1.95 Å | 0.000
- 2: H12-O1-C2-C3 -67°; O1-C2-C3-C4 71°; C2-C3-C4-C5 -108°; C3-C4-C5-C6 65°; C4-C5-C6-O7 49°; hydrogen bond O1-H···O7 1.93 Å | 0.016
- 3: H12-O1-C2-C3 -64°; O1-C2-C3-C4 -178°; C2-C3-C4-C5 176°; C3-C4-C5-C6 58°; C4-C5-C6-O7 45° | 0.059
- 4: H12-O1-C2-C3 71°; O1-C2-C3-C4 63°; C2-C3-C4-C5 -173°; C3-C4-C5-C6 81°; C4-C5-C6-O7 -158° | 0.077
- 5: H12-O1-C2-C3 64°; O1-C2-C3-C4 61°; C2-C3-C4-C5 178°; C3-C4-C5-C6 -56°; C4-C5-C6-O7 -55° | 0.118

OCCC[C@@H](CO)c1ccco1:

- 1: H13-O1-C2-C3 170°; O1-C2-C3-C4 48°; C2-C3-C4-C5 62°; C3-C4-C5-C6 -75°; C4-C5-C6-O7 -48°; hydrogen bond O7-H···O1 1.98 Å | 0.000
- 2: H13-O1-C2-C3 58°; O1-C2-C3-C4 -178°; C2-C3-C4-C5 -62°; C3-C4-C5-C6 -177°; C4-C5-C6-O7 -174° | 0.015
- 3: H13-O1-C2-C3 -77°; O1-C2-C3-C4 57°; C2-C3-C4-C5 74°; C3-C4-C5-C6 173°; C4-C5-C6-O7 -62° | 0.020
- 4: H13-O1-C2-C3 72°; O1-C2-C3-C4 -64°; C2-C3-C4-C5 178°; C3-C4-C5-C6 59°; C4-C5-C6-O7 51° | 0.032
- 5: H13-O1-C2-C3 -171°; O1-C2-C3-C4 -75°; C2-C3-C4-C5 59°; C3-C4-C5-C6 66°; C4-C5-C6-O7 -60°; hydrogen bond O7-H···O1 1.96 Å | 0.033

OCCCC(F)F:

- 1: H8-O1-C2-C3 -178°; O1-C2-C3-C4 62°; C2-C3-C4-C5 -178°; C3-C4-C5-F6 -62° | 0.000
- 2: H8-O1-C2-C3 176°; O1-C2-C3-C4 63°; C2-C3-C4-C5 -79°; C3-C4-C5-F6 -62° | 0.015
- 3: H8-O1-C2-C3 -84°; O1-C2-C3-C4 53°; C2-C3-C4-C5 57°; C3-C4-C5-F6 47° | 0.023
- 4: H8-O1-C2-C3 -66°; O1-C2-C3-C4 -60°; C2-C3-C4-C5 180°; C3-C4-C5-F6 180° | 0.027
- 5: H8-O1-C2-C3 178°; O1-C2-C3-C4 178°; C2-C3-C4-C5 179°; C3-C4-C5-F6 -64° | 0.038

15
OCCCC(F)F conformer 1, 0.000 eV
O -2.0769 0.4188 -0.9295
C -1.5451 0.7594 0.3444
C -0.3732 -0.1565 0.6151
C 0.7402 0.0304 -0.4053
C 1.8855 -0.9079 -0.1681
F 2.4456 -0.6771 1.0539
F 2.8632 -0.7020 -1.0909
H -2.8051 1.0088 -1.1256
H -1.2111 1.8016 0.3549
H -2.3016 0.6348 1.1228
H -0.7286 -1.1890 0.5945
H 0.0037 0.0410 1.6188
H 1.1333 1.0478 -0.3694
H 0.3608 -0.1482 -1.4101
H 1.6093 -1.9618 -0.2055

15
OCCCC(F)F conformer 2, 0.015 eV
O 1.6750 0.2374 0.7829
C 0.7500 -0.7729 1.1710
C -0.6368 -0.3532 0.7375
C -0.8046 -0.2138 -0.7733
C -0.2632 1.0733 -1.3363
F -0.9381 2.1308 -0.8007
F -0.4943 1.1044 -2.6805
H 2.5419 0.0027 1.1164
H 1.0123 -1.7263 0.7012
H 0.7686 -0.9103 2.2547
H -1.3339 -1.1102 1.0991
H -0.9016 0.5842 1.2278
H -1.8611 -0.2423 -1.0415
H -0.3105 -1.0373 -1.2918
H 0.7963 1.2335 -1.1666

15
OCCCC(F)F conformer 3, 0.023 eV
O 0.7213 -0.5801 1.9362
C -0.3714 0.2065 1.4872
C -0.0191 1.0630 0.2784
C 0.5977 0.3041 -0.8935
C -0.2395 -0.8200 -1.4388
F -1.5274 -0.4269 -1.6228
F -0.2763 -1.8699 -0.5560
H 0.7409 -1.3742 1.3990
H -1.2344 -0.4248 1.2712
H -0.6388 0.8594 2.3163
H 0.6976 1.8247 0.5863
H -0.9204 1.5811 -0.0526
H 1.5611 -0.1211 -0.6102
H 0.7835 0.9953 -1.7163
H 0.1252 -1.2171 -2.3844

15
OCCCC(F)F conformer 4, 0.027 eV
O -0.7528 -2.2885 -0.1751
C 0.2546 -1.6828 0.6195
C 0.1092 -0.1734 0.6975
C 0.1810 0.4778 -0.6758
C 0.0355 1.9693 -0.6042
F 0.1055 2.5105 -1.8494
F -1.1862 2.3017 -0.0984
H -1.5957 -2.1695 0.2660
H 0.2650 -2.1119 1.6245
H 1.1970 -1.9427 0.1386
H -0.8401 0.0774 1.1754
H 0.9010 0.2178 1.3422
H 1.1407 0.2610 -1.1473
H -0.6021 0.0925 -1.3270
H 0.7873 2.4609 0.0136